# Tautomeric equilibria, calculated (isolated molecules, 298.15 K, machine-learned potential, ±2 kJ/mol)

tautomer A: tautomer B, ΔH (A to B) (kJ/mol), ΔG (A to B) (kJ/mol)
CC#CC(C=CB(O)O)=CO: CC#CC(C=O)C=CB(O)O, 16, 18